Computed electron affinities of radicals (isolated molecules, 298.15 K, ±0.6 kcal/mol)

{"radical": "CN(C)C1=Cc2cccc(C=O)c2[N]1", "anion": "CN(C)c1cc2cccc(C=O)c2[n-]1", "electron_affinity_kcal_per_mol": 58.1}
{"radical": "[S]CNCC1CC1", "anion": "[S-]CNCC1CC1", "electron_affinity_kcal_per_mol": 50.1}
{"radical": "CNC(F)(c1cnon1)C(F)NC[NH]", "anion": "CNC(F)(c1cnon1)C(F)NC[NH-]", "electron_affinity_kcal_per_mol": 37.8}
{"radical": "[C]#Cc1ncc(NC(C)=O)cn1", "anion": "[C-]#Cc1ncc(NC(C)=O)cn1", "electron_affinity_kcal_per_mol": 80.1}
{"radical": "C#Cc1ncc([N]C(C)=O)cn1", "anion": "C#Cc1ncc([N-]C(C)=O)cn1", "electron_affinity_kcal_per_mol": 76.4}
{"radical": "C#Cc1ncc(NC([CH2])=O)cn1", "anion": "C#Cc1ncc(NC([CH2-])=O)cn1", "electron_affinity_kcal_per_mol": 55.9}
{"radical": "[CH2]C(=O)Nc1cc(N(C)C)cc(CO)n1", "anion": "[CH2-]C(=O)Nc1cc(N(C)C)cc(CO)n1", "electron_affinity_kcal_per_mol": 48.4}
{"radical": "CC(=O)[N]c1cc(N(C)C)cc(CO)n1", "anion": "CC(=O)[N-]c1cc(N(C)C)cc(CO)n1", "electron_affinity_kcal_per_mol": 68.1}
{"radical": "CC(=O)Nc1cc(N(C)C)cc(C[O])n1", "anion": "CC(=O)Nc1cc(N(C)C)cc(C[O-])n1", "electron_affinity_kcal_per_mol": 50.5}
{"radical": "COS(=O)(=O)O[CH]C=O", "anion": "COS(=O)(=O)O[CH-]C=O", "electron_affinity_kcal_per_mol": 62.4}